**Deprotonation enthalpies (calculated, gas phase, 298.15 K, ±2 kJ/mol)**

**C=CC(NC=COC(F)(F)F)SC**

{"ion_formed": "C=CC([N-]C=COC(F)(F)F)SC", "atom": "N", "deprotonation_enthalpy_kj_per_mol": 1467.2}

**C=CC(NC=COC)C(N)=O**

{"ion_formed": "C=CC(NC=COC)C([NH-])=O", "atom": "N", "deprotonation_enthalpy_kj_per_mol": 1480.4}
{"ion_formed": "C=C[C-](NC=COC)C(N)=O", "atom": "C", "deprotonation_enthalpy_kj_per_mol": 1480.5}
{"ion_formed": "C=CC([N-]C=COC)C(N)=O", "atom": "N", "deprotonation_enthalpy_kj_per_mol": 1495.2}